# Conformers (calculated, gas phase, atoms numbered as in the SMILES, hydrogens last, ±0.4 kJ/mol)

## CN(c1cnns1)[C@@]1(OC[C@H]2CN2)C[C@@H]([N+](=O)[O-])[C@@H](Cl)N1

conformer  shape                                                                                                                              relative energy (kJ/mol)
1          C1-N2-C3-C4 168°; C1-N2-C8-O9 163°; N2-C8-O9-C10 -84°; C8-O9-C10-C11 58°; O9-C10-C11-C12 -157°; hydrogen bond N21-H···N13 2.11 Å   0.00
2          C1-N2-C3-C4 176°; C1-N2-C8-O9 139°; N2-C8-O9-C10 -47°; C8-O9-C10-C11 -105°; O9-C10-C11-C12 -19°; hydrogen bond N21-H···N13 1.96 Å  10.95
3          C1-N2-C3-C4 175°; C1-N2-C8-O9 149°; N2-C8-O9-C10 -61°; C8-O9-C10-C11 -140°; O9-C10-C11-C12 -24°                                    22.59
4          C1-N2-C3-C4 -13°; C1-N2-C8-O9 165°; N2-C8-O9-C10 -59°; C8-O9-C10-C11 -170°; O9-C10-C11-C12 -153°                                   23.86
5          C1-N2-C3-C4 -2°; C1-N2-C8-O9 153°; N2-C8-O9-C10 -59°; C8-O9-C10-C11 -171°; O9-C10-C11-C12 91°                                      25.29

## N[C@@H]1C=C1C1CCC1

conformer  shape                              relative energy (kJ/mol)
1          H9-N1-C2-C3 -95°; C3-C4-C5-C6 4°   0.00
2          H9-N1-C2-C3 27°; C3-C4-C5-C6 0°    0.39
3          H9-N1-C2-C3 35°; C3-C4-C5-C6 4°    0.43
4          H9-N1-C2-C3 154°; C3-C4-C5-C6 -1°  0.93

## CC(=O)CC(=O)CCc1ccccc1

conformer  shape                                                                                      relative energy (kJ/mol)
1          C1-C2-C4-C5 72°; C2-C4-C5-O6 -1°; C4-C5-C7-C8 109°; C5-C7-C8-C9 -59°; C7-C8-C9-C10 -79°    0.00
2          C1-C2-C4-C5 -56°; C2-C4-C5-O6 85°; C4-C5-C7-C8 58°; C5-C7-C8-C9 55°; C7-C8-C9-C10 36°      0.16
3          C1-C2-C4-C5 -88°; C2-C4-C5-O6 85°; C4-C5-C7-C8 170°; C5-C7-C8-C9 179°; C7-C8-C9-C10 78°    0.53
4          C1-C2-C4-C5 88°; C2-C4-C5-O6 -100°; C4-C5-C7-C8 102°; C5-C7-C8-C9 -61°; C7-C8-C9-C10 98°   1.15
5          C1-C2-C4-C5 -174°; C2-C4-C5-O6 113°; C4-C5-C7-C8 -105°; C5-C7-C8-C9 60°; C7-C8-C9-C10 78°  2.08

## CCc1ncc(NN)nn1

conformer  shape                                                  relative energy (kJ/mol)
1          C1-C2-C3-N4 70°; C5-C6-N7-N8 167°; C6-N7-N8-H18 87°    0.00
2          C1-C2-C3-N4 -71°; C5-C6-N7-N8 30°; C6-N7-N8-H18 -145°  2.49
3          C1-C2-C3-N4 71°; C5-C6-N7-N8 30°; C6-N7-N8-H18 -145°   2.51
4          C1-C2-C3-N4 -73°; C5-C6-N7-N8 -28°; C6-N7-N8-H18 84°   7.09
5          C1-C2-C3-N4 79°; C5-C6-N7-N8 -28°; C6-N7-N8-H18 84°    7.19

## C#CCc1ccc(-c2ccc(OC)cc2)cc1

conformer  shape                                                     relative energy (kJ/mol)
1          C2-C3-C4-C5 11°; C6-C7-C8-C9 142°; C10-C11-O12-C13 0°     0.00
2          C2-C3-C4-C5 147°; C6-C7-C8-C9 141°; C10-C11-O12-C13 180°  0.53
3          C2-C3-C4-C5 -107°; C6-C7-C8-C9 143°; C10-C11-O12-C13 0°   1.80
4          C2-C3-C4-C5 78°; C6-C7-C8-C9 38°; C10-C11-O12-C13 -180°   1.94
5          C2-C3-C4-C5 80°; C6-C7-C8-C9 -38°; C10-C11-O12-C13 179°   1.98

## O=C(O)[C@@H](Br)Cc1ccccc1

conformer  shape                                                                    relative energy (kJ/mol)
1          O1-C2-O3-H13 2°; O1-C2-C4-Br5 -89°; C2-C4-C6-C7 69°; C4-C6-C7-C8 -95°    0.00
2          O1-C2-O3-H13 -1°; O1-C2-C4-Br5 105°; C2-C4-C6-C7 62°; C4-C6-C7-C8 79°    3.59
3          O1-C2-O3-H13 3°; O1-C2-C4-Br5 -100°; C2-C4-C6-C7 175°; C4-C6-C7-C8 102°  4.49
4          O1-C2-O3-H13 -2°; O1-C2-C4-Br5 108°; C2-C4-C6-C7 172°; C4-C6-C7-C8 103°  6.38